Vibrations (computed, gas phase, harmonic):

O/N=C/c1cccc(CO[C@H]2CCSCS2)n1, C11H14N2O2S2

Harmonic vibrations (cm^-1): 12, 24, 51, 73, 86, 128, 146, 158, 170, 232, 248, 262, 290, 312, 326, 342, 391, 414, 422, 438, 462, 513, 566, 589, 639, 668, 681, 691, 701, 754, 782, 801, 806, 820, 903, 924, 932, 944, 950, 968, 1004, 1010, 1014, 1020, 1062, 1092, 1104, 1126, 1152, 1169, 1206, 1216, 1242, 1249, 1263, 1287, 1304, 1311, 1321, 1332, 1352, 1386, 1391, 1428, 1435, 1466, 1470, 1474, 1488, 1500, 1624, 1636, 1678, 3014, 3041, 3042, 3060, 3068, 3098, 3104, 3118, 3134, 3151, 3190, 3209, 3221, 3839
Zero-point energy: 638.4 kJ/mol
Entropy at 298.15 K (vibrations below 60 cm^-1 counted as 60): 542.3 J/(mol K)
Rotational constants (GHz): 0.846, 0.177, 0.173

O/N=C\c1cccc(CO[C@H]2CCSCS2)n1, C11H14N2O2S2

Harmonic vibrations (cm^-1): 11, 24, 49, 75, 86, 129, 151, 174, 194, 202, 223, 256, 313, 338, 343, 392, 424, 437, 457, 463, 512, 598, 634, 636, 679, 695, 701, 730, 749, 778, 803, 804, 825, 835, 882, 924, 925, 940, 948, 963, 1003, 1014, 1030, 1045, 1068, 1094, 1111, 1141, 1161, 1176, 1210, 1216, 1231, 1241, 1260, 1268, 1314, 1317, 1330, 1344, 1372, 1390, 1406, 1433, 1467, 1470, 1473, 1488, 1510, 1577, 1615, 1640, 1651, 3004, 3016, 3041, 3052, 3058, 3062, 3106, 3119, 3136, 3182, 3194, 3210, 3232, 3350
Zero-point energy: 640.8 kJ/mol
Entropy at 298.15 K (vibrations below 60 cm^-1 counted as 60): 535.5 J/(mol K)
Rotational constants (GHz): 0.845, 0.167, 0.152